Tautomeric equilibria, computed (isolated molecules, 298.15 K, ±0.019 eV):

tautomer A: tautomer B | ΔH (A to B) (eV) | ΔG (A to B) (eV)
NC(=O)C1C=CC(C(=O)O)=N1: NC(=O)c1ccc(C(=O)O)[nH]1 | -0.967 | -0.993
N=C(O)C1=NC(=C(O)O)C=C1: NC(=O)c1ccc(C(=O)O)[nH]1 | -1.633 | -1.683
NC(=O)C1=NC(=C(O)O)C=C1: NC(=O)c1ccc(C(=O)O)[nH]1 | -1.101 | -1.117
NC(O)=C1C=CC(C(=O)O)=N1: NC(=O)c1ccc(C(=O)O)[nH]1 | -0.902 | -0.938
N=C(O)C1=NC(=CO)C=C1: NC(=O)c1ccc(C=O)[nH]1 | -1.210 | -1.261
N=C(O)c1ccc(C=O)[nH]1: NC(=O)c1ccc(C=O)[nH]1 | -0.533 | -0.576
N=C(O)C1C=CC(C=O)=N1: NC(=O)c1ccc(C=O)[nH]1 | -1.550 | -1.577
NC(=O)C1=NC(C=O)C=C1: NC(=O)c1ccc(C=O)[nH]1 | -1.009 | -1.009
NC(=O)C1=CCC(N)=N1: NC(=O)c1ccc(N)[nH]1 | -0.271 | -0.282
N=C(O)c1ccc(N)[nH]1: NC(=O)c1ccc(N)[nH]1 | -0.567 | -0.577
N=C1CC=C(C(=N)O)N1: NC(=O)c1ccc(N)[nH]1 | -1.024 | -1.026
N=C1CC=C(C(N)=O)N1: NC(=O)c1ccc(N)[nH]1 | -0.479 | -0.448
N=C(O)C1C=CC(Oc2ccccc2)=N1: NC(=O)c1ccc(Oc2ccccc2)[nH]1 | -0.951 | -0.965
N=C(O)c1ccc(Oc2ccccc2)[nH]1: NC(=O)c1ccc(Oc2ccccc2)[nH]1 | -0.559 | -0.574
NC(=O)C1C=CC(Oc2ccccc2)=N1: NC(=O)c1ccc(Oc2ccccc2)[nH]1 | -0.367 | -0.369
NC(O)=C1C=CC(Oc2ccccc2)=N1: NC(=O)c1ccc(Oc2ccccc2)[nH]1 | -0.659 | -0.669
NC(=O)C1C=CC(S)=N1: NC(=O)c1ccc(S)[nH]1 | -0.613 | -0.628
N=C(O)c1ccc(S)[nH]1: NC(=O)c1ccc(S)[nH]1 | -0.553 | -0.570
NC(O)=C1C=CC(S)=N1: NC(=O)c1ccc(S)[nH]1 | -0.790 | -0.804
NC(O)=C1C=CC(=S)N1: NC(=O)c1ccc(S)[nH]1 | -0.983 | -1.017
N=C1CC=C(CN)N1: NCc1ccc(N)[nH]1 | -0.253 | -0.273
NCC1=CCC(N)=N1: NCc1ccc(N)[nH]1 | -0.172 | -0.187
N=C1CC=C(c2ccccc2)N1: Nc1ccc(-c2ccccc2)[nH]1 | -0.294 | -0.318
NC1=NC(c2ccccc2)=CC1: Nc1ccc(-c2ccccc2)[nH]1 | -0.166 | -0.189
NC1=NC(Br)=CC1: Nc1ccc(Br)[nH]1 | -0.124 | -0.160
NC1=CCC(Br)=N1: Nc1ccc(Br)[nH]1 | -0.262 | -0.298
N=C1CC=C(Br)N1: Nc1ccc(Br)[nH]1 | -0.274 | -0.302
N=C1CCC(Br)=N1: Nc1ccc(Br)[nH]1 | -0.075 | -0.094